Geometry and vibrations, computed (isolated molecules, Å, at the energy minimum)

C[C@]12CCC[C@H](F)[C@H]1N[C@H](S)OC2, C9H16FNOS

29
C9H16FNOS
H 0.564 2.101 -2.655
F -1.070 0.049 -2.740
C -0.839 -0.121 -0.406
H 1.876 -0.541 0.141
H 1.334 3.171 -0.523
H -1.235 -0.951 2.197
H 0.797 -2.234 -1.090
C 0.133 1.816 -1.695
H -1.806 0.389 -0.359
H -0.414 2.352 0.960
C -0.907 0.080 2.089
H -1.627 -1.835 -1.210
H 1.142 1.883 1.611
H -1.787 0.720 2.021
S -0.340 -4.113 -0.310
O 0.738 -2.063 0.941
H 2.026 1.575 -0.700
H 0.726 -0.229 -1.913
N -1.111 -1.560 -0.384
C 0.451 1.706 0.783
C -0.181 0.341 -1.700
C 1.158 -0.704 0.954
H 1.676 -0.558 1.900
C 1.086 2.110 -0.543
H -0.797 2.375 -1.568
H -0.350 0.364 2.983
H -1.293 -4.007 0.624
C -0.031 0.252 0.851
C 0.082 -2.368 -0.262

Frequencies (harmonic, cm-1): 80, 103, 149, 195, 216, 220, 252, 262, 280, 294, 332, 356, 383, 412, 422, 468, 484, 527, 561, 593, 633, 745, 770, 844, 875, 880, 891, 926, 947, 965, 1004, 1022, 1028, 1044, 1063, 1067, 1091, 1117, 1141, 1149, 1171, 1194, 1226, 1240, 1258, 1291, 1319, 1326, 1340, 1343, 1356, 1372, 1380, 1395, 1396, 1402, 1413, 1421, 1471, 1486, 1496, 1501, 1508, 1511, 1512, 2704, 2929, 2997, 3018, 3029, 3034, 3036, 3040, 3059, 3065, 3091, 3097, 3102, 3102, 3148, 3545
Zero-point energy: 156.0 kcal/mol
Entropy at 298.15 K (vibrations below 60 cm^-1 counted as 60): 448.5 J/(mol K)
Rotational constants (GHz): 1.090, 0.547, 0.430

C[C@]12CCC[C@H](F)[C@@H]1N[C@H](S)OC2, C9H16FNOS

29
C9H16FNOS
C -2.326 -0.685 0.923
H 0.473 2.181 -0.517
H 0.151 0.414 2.721
C 2.342 0.166 -0.944
N -1.890 -0.382 -0.412
O -1.678 0.054 1.944
H -0.940 2.057 0.526
H 1.718 -1.691 -1.840
C 0.111 1.791 0.428
H 1.927 -1.138 0.717
H -4.121 -0.296 2.347
C 0.063 -0.374 -1.914
H 0.648 2.287 1.238
C 0.313 0.279 0.556
F -0.218 0.922 -2.359
C 1.797 -0.080 0.462
H -2.135 -1.749 1.098
H -2.149 0.569 -0.648
C 1.557 -0.620 -1.992
H 2.297 1.230 -1.178
C -0.270 -0.163 1.898
H -0.056 -1.227 2.069
C -0.445 -0.549 -0.500
H 2.365 0.496 1.197
S -4.096 -0.342 1.011
H 1.900 -0.384 -2.999
H -0.485 -1.044 -2.578
H 3.393 -0.119 -0.991
H -0.247 -1.604 -0.264

Frequencies (harmonic, cm-1): 80, 122, 147, 170, 209, 227, 238, 266, 284, 293, 322, 336, 375, 415, 436, 479, 484, 550, 611, 622, 701, 758, 821, 847, 850, 869, 875, 915, 942, 964, 976, 998, 1008, 1024, 1052, 1078, 1096, 1108, 1154, 1162, 1187, 1197, 1218, 1243, 1256, 1272, 1292, 1326, 1349, 1364, 1374, 1379, 1385, 1389, 1394, 1402, 1419, 1426, 1478, 1483, 1494, 1496, 1506, 1510, 1524, 2719, 2976, 2989, 3006, 3014, 3035, 3042, 3053, 3065, 3077, 3093, 3096, 3102, 3117, 3161, 3512
Zero-point energy: 156.2 kcal/mol
Entropy at 298.15 K (vibrations below 60 cm^-1 counted as 60): 447.5 J/(mol K)
Rotational constants (GHz): 1.337, 0.488, 0.417

C[C@]12CCC[C@H](F)[C@@H]1N[C@@H](S)OC2, C9H16FNOS

29
C9H16FNOS
H -0.993 4.076 1.579
H 0.021 2.197 -0.825
C 0.821 -1.249 1.193
H -1.854 -0.744 -1.965
H 0.973 0.789 0.829
F -0.090 -2.302 1.213
H 0.816 -2.395 -1.394
S -0.196 3.039 1.860
N -0.944 0.422 1.650
C -0.341 0.067 -0.677
H 2.358 -2.564 0.519
H 1.590 0.558 -1.497
C 1.510 -1.573 -1.217
H -2.337 1.924 1.956
O -1.830 1.865 0.033
H 2.373 -1.748 -1.860
H 0.520 -0.261 -2.627
H -1.283 1.608 -1.884
C -0.818 1.498 -0.905
C -1.449 1.736 1.362
H -2.330 -0.681 -0.263
H -0.696 0.347 2.628
C 1.955 -1.589 0.244
C 0.850 -0.245 -1.586
H -1.222 -1.927 -0.814
H 2.749 -0.854 0.396
C -1.505 -0.887 -0.940
C 0.158 0.047 0.777
H 1.193 -1.155 2.217

Frequencies (harmonic, cm-1): 89, 106, 131, 181, 197, 210, 225, 251, 285, 325, 352, 356, 390, 403, 432, 452, 473, 552, 590, 644, 698, 720, 767, 815, 838, 861, 874, 884, 924, 941, 970, 980, 1010, 1029, 1051, 1064, 1098, 1104, 1146, 1174, 1191, 1201, 1216, 1246, 1261, 1284, 1295, 1340, 1345, 1360, 1375, 1384, 1386, 1392, 1402, 1413, 1421, 1427, 1476, 1484, 1486, 1497, 1502, 1509, 1523, 2710, 2922, 3008, 3020, 3031, 3042, 3045, 3054, 3069, 3094, 3103, 3106, 3130, 3131, 3162, 3533
Zero-point energy: 156.1 kcal/mol
Entropy at 298.15 K (vibrations below 60 cm^-1 counted as 60): 449.0 J/(mol K)
Rotational constants (GHz): 1.173, 0.535, 0.489

C[C@]12CCC[C@H](SCO)[C@H]1NCC2, C10H19NOS

32
C10H19NOS
H 1.925 0.629 2.485
H 0.243 0.144 -2.809
H 1.645 0.963 -1.152
S -0.817 1.003 2.685
H -1.657 2.852 1.445
C -0.232 -0.647 -2.224
H 0.431 1.698 0.774
H -0.258 -2.832 -0.623
O -3.188 1.456 1.401
H -1.050 1.477 -0.905
C -1.647 -0.214 -1.841
H 1.084 -2.453 0.451
H -2.539 2.561 2.954
C 0.692 -2.299 -0.555
C -2.138 2.086 2.062
H -2.806 1.085 0.582
H 2.496 -0.491 -1.615
C 2.503 -0.099 0.518
C 0.497 -0.819 -0.871
C -0.483 -0.156 0.155
C 1.492 0.052 1.668
H 1.235 -0.925 2.084
H 3.237 0.706 0.563
H -2.162 0.352 -2.613
H -1.024 -0.948 0.680
N -1.477 0.596 -0.628
H 3.059 -1.029 0.645
H -0.211 -1.558 -2.821
C 1.829 -0.074 -0.857
H -2.264 -1.076 -1.583
C 0.198 0.718 1.206
H 1.388 -2.755 -1.261

Frequencies (harmonic, cm-1): 52, 67, 144, 170, 188, 195, 219, 224, 270, 286, 326, 329, 376, 400, 408, 460, 491, 528, 620, 630, 701, 732, 786, 821, 835, 871, 890, 900, 927, 946, 958, 968, 995, 997, 1009, 1026, 1070, 1093, 1105, 1109, 1125, 1147, 1165, 1195, 1212, 1217, 1241, 1250, 1276, 1280, 1299, 1322, 1330, 1340, 1343, 1362, 1365, 1381, 1386, 1391, 1414, 1461, 1477, 1490, 1492, 1499, 1506, 1511, 1513, 1518, 1520, 3000, 3002, 3016, 3027, 3032, 3039, 3042, 3049, 3053, 3062, 3086, 3095, 3099, 3102, 3113, 3116, 3122, 3452, 3475
Zero-point energy: 180.3 kcal/mol
Entropy at 298.15 K (vibrations below 60 cm^-1 counted as 60): 462.1 J/(mol K)
Rotational constants (GHz): 1.010, 0.597, 0.427

C[C@]12CCC[C@H](SCO)[C@@H]1NCC2, C10H19NOS

32
C10H19NOS
H 0.284 1.550 -1.715
H 0.413 -2.239 1.943
H 0.672 -0.524 2.220
C 2.066 2.811 -0.437
O 1.268 3.403 0.548
C 0.583 -1.284 1.444
C 0.520 -1.916 -1.542
H 1.434 -0.420 -2.817
H 0.115 1.331 1.429
H -2.753 1.178 1.568
H 1.457 -2.112 -1.018
S 2.149 0.998 -0.412
H 0.454 -2.659 -2.338
H 1.541 -1.333 0.934
H -2.748 -1.016 0.785
C -1.851 -0.812 1.371
H -1.598 -1.969 -1.138
H 0.369 3.049 0.484
C -1.795 0.698 1.757
C -0.662 -2.080 -0.580
H 1.754 3.102 -1.443
C 0.561 -0.524 -2.174
H -0.322 -0.413 -2.810
C -0.584 0.367 -0.172
H -1.550 0.850 2.806
C -0.598 -1.014 0.507
H -0.663 -3.082 -0.146
H -1.865 -1.462 2.245
C 0.528 0.637 -1.167
H 3.086 3.148 -0.269
H -1.508 0.401 -0.768
N -0.756 1.335 0.906

Frequencies (harmonic, cm-1): 70, 95, 126, 141, 145, 215, 230, 259, 279, 296, 333, 349, 376, 410, 426, 460, 509, 575, 612, 650, 686, 711, 716, 768, 798, 857, 876, 889, 927, 939, 954, 968, 976, 1002, 1006, 1030, 1072, 1089, 1097, 1116, 1128, 1156, 1174, 1189, 1218, 1220, 1235, 1266, 1280, 1295, 1305, 1318, 1330, 1344, 1356, 1361, 1373, 1378, 1382, 1399, 1424, 1438, 1472, 1482, 1484, 1488, 1493, 1502, 1510, 1514, 1522, 2963, 3013, 3016, 3020, 3037, 3038, 3045, 3047, 3067, 3069, 3086, 3093, 3096, 3102, 3120, 3125, 3144, 3463, 3658
Zero-point energy: 180.5 kcal/mol
Entropy at 298.15 K (vibrations below 60 cm^-1 counted as 60): 458.3 J/(mol K)
Rotational constants (GHz): 0.980, 0.649, 0.472

C[C@]12CCC[C@@]1(OC(F)(F)F)CCCS2, C10H15F3OS

30
C10H15F3OS
H 0.930 3.390 1.348
H -2.762 -1.056 -1.084
H -0.977 1.300 -1.385
H 0.488 -1.821 1.898
H 2.423 2.467 -0.436
C -0.438 -0.070 1.043
H 1.796 0.409 -1.624
C 0.162 -0.182 -0.379
C 1.427 2.049 -0.280
F -0.779 -2.567 -2.065
F 1.090 -3.430 -1.458
H 2.227 0.079 0.042
S -0.679 1.694 1.458
H -2.995 0.593 -0.527
H -0.897 -0.194 -2.290
C -0.997 0.217 -1.290
F 1.065 -1.623 -2.632
H 1.684 1.885 1.863
C 1.477 0.557 -0.593
C -1.844 -0.648 0.850
C 0.985 2.321 1.147
H 1.342 -0.322 2.266
H -1.775 -1.734 0.927
C -2.283 -0.228 -0.566
H -2.526 -0.305 1.628
H 0.754 2.562 -0.968
O 0.466 -1.622 -0.474
C 0.458 -2.276 -1.631
H -0.179 -0.678 3.078
C 0.357 -0.767 2.134

Frequencies (harmonic, cm-1): 61, 79, 109, 131, 159, 186, 220, 228, 257, 273, 303, 316, 334, 359, 376, 426, 446, 471, 523, 572, 605, 618, 630, 660, 703, 710, 769, 789, 813, 848, 889, 911, 919, 930, 950, 1006, 1019, 1045, 1059, 1069, 1084, 1121, 1147, 1176, 1181, 1204, 1215, 1227, 1247, 1251, 1255, 1286, 1312, 1318, 1322, 1328, 1358, 1364, 1389, 1392, 1413, 1472, 1488, 1489, 1495, 1498, 1506, 1508, 1518, 3039, 3044, 3046, 3049, 3056, 3080, 3086, 3100, 3101, 3108, 3110, 3122, 3126, 3135, 3151
Zero-point energy: 153.9 kcal/mol
Entropy at 298.15 K (vibrations below 60 cm^-1 counted as 60): 482.9 J/(mol K)
Rotational constants (GHz): 0.964, 0.419, 0.379